## Computed reaction enthalpies from bond strengths (isolated molecules, 298.15 K, bond dissociation enthalpies in kcal/mol, ±0.5 kcal/mol)

C=COCC=CS(C)(=O)=O + O → CS(=O)(=O)C=CO + C=COC
Broken: C-C in C=COCC=CS(C)(=O)=O 100.4, O-H in O 118.6
Formed: C-O in CS(=O)(=O)C=CO 116.2, C-H in C=COC 98.5
ΔH = 219.0 - 214.7 = 4.3 kcal/mol